Computed proton affinities (isolated molecules, 298.15 K, ±3 kJ/mol)

**CC(C)(C(=O)O)c1ccccc1**

ion formed,atom,proton affinity (kJ/mol)
CC(C)(C(O)=[OH+])c1ccccc1,O,840

**Nc1ccc(-c2cc(=O)c3ccccc3o2)cc1**

ion formed,atom,proton affinity (kJ/mol)
[NH3+]c1ccc(-c2cc(=O)c3ccccc3o2)cc1,N,861

**CCNC(=O)c1cccc(Cc2ccccc2)c1**

ion formed,atom,proton affinity (kJ/mol)
CCNC(=[OH+])c1cccc(Cc2ccccc2)c1,O,931

**O=[N+]([O-])c1ncco1**

ion formed,atom,proton affinity (kJ/mol)
O=[N+]([O-])c1[nH+]cco1,N,812

**CC(=O)c1cccc(NCC(=O)O)c1**

ion formed,atom,proton affinity (kJ/mol)
CC(=O)c1cccc([NH2+]CC(=O)O)c1,N,897
CC(=[OH+])c1cccc(NCC(=O)O)c1,O,876
CC(=O)c1cccc(NCC(O)=[OH+])c1,O,838

**COC(=O)CNC(=O)c1cccc([N+](=O)[O-])c1**

ion formed,atom,proton affinity (kJ/mol)
COC(=O)CNC(=[OH+])c1cccc([N+](=O)[O-])c1,O,888

**CC(=O)C(O)S**

ion formed,atom,proton affinity (kJ/mol)
CC(=[OH+])C(O)S,O,820
CC(=O)C([OH2+])S,O,790
CC(=O)C(O)[SH2+],S,769

**C#CCCC(=O)C(O)c1ccc(C#N)cc1**

ion formed,atom,proton affinity (kJ/mol)
C#CCCC(=[OH+])C(O)c1ccc(C#N)cc1,O,822
C#CCCC(=O)C(O)c1ccc(C#[NH+])cc1,N,817
C#CCCC(=O)C([OH2+])c1ccc(C#N)cc1,O,804